# Heats of reaction (calculated, isolated molecules, 298.15 K, ±3 kJ/mol)

reaction: type, reaction enthalpy (kJ/mol)
- N (ammonia) + NC(=O)C1CCCCC1C(=O)O ⇌ NC(=O)C1CCCCC1C(N)=O + O (water): reverse of the hydrolysis of the C(=O)-N bond, -9
- NC(=O)C1CCCC(Cl)C1C(N)=O + Cl (hydrogen chloride) ⇌ NC(=O)C1CCCCC1C(N)=O + ClCl (chlorine): reverse of the chlorination of a saturated carbon, 133
- NC(=O)C1CCC(Cl)CC1C(N)=O + Cl (hydrogen chloride) ⇌ NC(=O)C1CCCCC1C(N)=O + ClCl (chlorine): reverse of the chlorination of a saturated carbon, 133
- CC1CCCCC1C(N)=O + NC=O (formamide) ⇌ NC(=O)C1CCCCC1C(N)=O + C (methane): reverse of the exchange of groups with methane, -44
- NC(=O)C1CCCCC1C=O + [H][H] (hydrogen) ⇌ NC(=O)C1CCCCC1CO: reverse of the loss of hydrogen from the alcohol, -73
- NC(=O)C1CCCCC1(Cl)CO + Cl (hydrogen chloride) ⇌ NC(=O)C1CCCCC1CO + ClCl (chlorine): reverse of the chlorination of a saturated carbon, 129
- CC1CCCCC1CO + NC=O (formamide) ⇌ NC(=O)C1CCCCC1CO + C (methane): reverse of the exchange of groups with methane, -46
- NC(=O)C1C(Cl)CCCC1CO + Cl (hydrogen chloride) ⇌ NC(=O)C1CCCCC1CO + ClCl (chlorine): reverse of the chlorination of a saturated carbon, 131